**Geometry and vibrations, computed (isolated molecules, Å, at the energy minimum)**

c1nc2c(s1)[C@@H]1CCCC[C@@H]1C2, C10H13NS

Frequencies (harmonic, cm-1): 77, 116, 169, 200, 267, 326, 343, 393, 448, 483, 514, 533, 578, 622, 653, 711, 729, 783, 794, 841, 851, 874, 902, 925, 959, 979, 1009, 1037, 1063, 1072, 1099, 1112, 1153, 1169, 1204, 1245, 1250, 1257, 1267, 1294, 1315, 1333, 1347, 1364, 1374, 1390, 1398, 1402, 1413, 1430, 1486, 1489, 1493, 1496, 1506, 1556, 2996, 3014, 3021, 3024, 3026, 3034, 3054, 3066, 3074, 3079, 3083, 3092, 3229
Zero-point energy: 5.820 eV
Entropy at 298.15 K (vibrations below 60 cm^-1 counted as 60): 401.1 J/(mol K)
Rotational constants (GHz): 1.513, 0.709, 0.568

25
C10H13NS
C 0.0563 0.6968 -3.5812
N -0.3334 -0.4894 -3.2055
C -0.6160 -0.4552 -1.8673
C -0.4475 0.7340 -1.2287
S 0.0896 1.9115 -2.3418
C -0.8948 0.6788 0.2025
C -0.1350 1.5300 1.2157
C 1.2611 1.0013 1.5116
C 1.1749 -0.4460 1.9768
C 0.5743 -1.3099 0.8769
C -0.8241 -0.8616 0.4423
C -1.1510 -1.4976 -0.9318
H 0.3596 0.9401 -4.5874
H -1.9475 0.9820 0.2326
H -0.0972 2.5629 0.8624
H -0.7071 1.5401 2.1478
H 1.8801 1.0549 0.6113
H 1.7393 1.6252 2.2674
H 2.1610 -0.8240 2.2486
H 0.5533 -0.4996 2.8764
H 1.2391 -1.2744 0.0083
H 0.5213 -2.3547 1.1888
H -1.5480 -1.1501 1.2068
H -0.6812 -2.4731 -1.0564
H -2.2272 -1.6221 -1.0764

c1nc2c(s1)[C@@H]1CCCC[C@H]1C2, C10H13NS

Frequencies (harmonic, cm-1): 91, 123, 185, 228, 238, 321, 353, 371, 435, 453, 482, 521, 563, 592, 658, 689, 760, 792, 798, 840, 853, 861, 891, 949, 963, 969, 1007, 1068, 1077, 1095, 1102, 1129, 1144, 1184, 1226, 1238, 1250, 1271, 1274, 1286, 1313, 1332, 1347, 1365, 1375, 1383, 1398, 1402, 1409, 1429, 1490, 1492, 1493, 1497, 1507, 1540, 2966, 2997, 3019, 3021, 3025, 3027, 3028, 3073, 3076, 3079, 3084, 3104, 3230
Zero-point energy: 5.817 eV
Entropy at 298.15 K (vibrations below 60 cm^-1 counted as 60): 400.6 J/(mol K)
Rotational constants (GHz): 1.892, 0.579, 0.457

25
C10H13NS
C -0.7795 -3.9883 -0.3948
N -1.7342 -3.1208 -0.5874
C -1.2150 -1.8613 -0.4696
C 0.1168 -1.7652 -0.1880
S 0.7924 -3.3279 -0.0757
C 0.5772 -0.3408 -0.2198
C 1.6407 0.1913 0.7220
C 1.7807 1.6968 0.4750
C 0.4507 2.4464 0.5976
C -0.6525 1.8480 -0.2823
C -0.7696 0.3710 0.0371
C -1.8328 -0.5025 -0.6537
H -0.9269 -5.0569 -0.4062
H 0.8967 -0.1103 -1.2461
H 1.3421 0.0001 1.7564
H 2.5985 -0.3067 0.5612
H 2.1805 1.8449 -0.5326
H 2.5080 2.1244 1.1660
H 0.1181 2.4092 1.6390
H 0.6012 3.4988 0.3538
H -0.4054 1.9799 -1.3399
H -1.5970 2.3653 -0.1040
H -0.9511 0.2739 1.1145
H -1.9198 -0.2616 -1.7177
H -2.8199 -0.4080 -0.2047

c1nc2c(s1)[C@@H]1NCC[C@@H]1CC2, C9H12N2S

Frequencies (harmonic, cm-1): 52, 109, 162, 220, 239, 277, 345, 371, 398, 499, 538, 575, 632, 667, 679, 685, 784, 817, 825, 843, 857, 874, 910, 936, 965, 982, 1013, 1034, 1048, 1095, 1102, 1144, 1166, 1191, 1228, 1243, 1251, 1265, 1298, 1310, 1316, 1337, 1348, 1362, 1378, 1398, 1413, 1453, 1463, 1484, 1495, 1499, 1514, 1590, 3013, 3016, 3030, 3049, 3050, 3053, 3079, 3094, 3102, 3123, 3227, 3487
Zero-point energy: 5.518 eV
Entropy at 298.15 K (vibrations below 60 cm^-1 counted as 60): 404.4 J/(mol K)
Rotational constants (GHz): 1.613, 0.690, 0.511

24
C9H12N2S
C 1.2000 -2.9444 -1.9939
N 0.1228 -3.0397 -1.2697
C -0.1947 -1.8101 -0.7402
C 0.6461 -0.7865 -1.0708
S 1.9026 -1.3769 -2.0834
C 0.4758 0.6343 -0.6601
N 1.5863 1.1440 0.1491
C 1.0284 2.3592 0.7502
C -0.4629 2.0791 1.0397
C -0.8155 0.8544 0.1686
C -1.1619 -0.3713 1.0112
C -1.3743 -1.6159 0.1567
H 1.6520 -3.7819 -2.5019
H 0.4251 1.2714 -1.5488
H 1.7796 0.4668 0.8798
H 1.5959 2.6407 1.6338
H 1.1245 3.1659 0.0221
H -0.6154 1.8421 2.0935
H -1.0848 2.9422 0.8074
H -1.6515 1.0651 -0.5016
H -2.0492 -0.1596 1.6096
H -0.3449 -0.5600 1.7153
H -1.5006 -2.5034 0.7759
H -2.2834 -1.5154 -0.4428

c1nc2c(s1)[C@@H]1NCC[C@H]1CC2, C9H12N2S

Frequencies (harmonic, cm-1): 90, 98, 150, 201, 227, 252, 348, 380, 410, 487, 501, 561, 594, 650, 674, 694, 774, 808, 814, 836, 870, 881, 912, 940, 974, 978, 1013, 1032, 1081, 1117, 1120, 1155, 1180, 1199, 1223, 1241, 1258, 1279, 1290, 1314, 1320, 1337, 1354, 1355, 1381, 1402, 1412, 1450, 1469, 1485, 1499, 1503, 1520, 1577, 2978, 2996, 3029, 3034, 3049, 3067, 3083, 3091, 3101, 3121, 3229, 3492
Zero-point energy: 5.514 eV
Entropy at 298.15 K (vibrations below 60 cm^-1 counted as 60): 405.1 J/(mol K)
Rotational constants (GHz): 1.531, 0.704, 0.500

24
C9H12N2S
C -0.3277 3.3320 1.6521
N 0.6196 2.5186 2.0180
C 0.6232 1.4047 1.2100
C -0.3359 1.3870 0.2350
S -1.2752 2.8196 0.3080
C -0.4421 0.2757 -0.7439
N -1.7718 -0.1128 -1.2014
C -1.5595 -1.4779 -1.7489
C -0.2049 -2.0111 -1.1920
C 0.1496 -0.9869 -0.1219
C 1.5854 -0.7523 0.3074
C 1.6108 0.2938 1.4346
H -0.5324 4.2694 2.1449
H 0.1430 0.5203 -1.6400
H -2.3695 -0.1809 -0.3848
H -1.5330 -1.4256 -2.8359
H -2.3974 -2.1134 -1.4704
H 0.5542 -2.0124 -1.9761
H -0.2853 -3.0247 -0.8036
H -0.4495 -1.1948 0.7735
H 2.0611 -1.6719 0.6494
H 2.1599 -0.3927 -0.5510
H 2.6068 0.7215 1.5495
H 1.3708 -0.1853 2.3873

c1nc2c(s1)[C@@H]1NCOC[C@@H]1CC2, C9H12N2OS

Frequencies (harmonic, cm-1): 82, 104, 170, 206, 224, 266, 327, 346, 366, 413, 478, 520, 534, 573, 592, 660, 670, 687, 787, 810, 820, 830, 858, 892, 922, 940, 979, 1019, 1034, 1050, 1090, 1100, 1148, 1159, 1167, 1190, 1215, 1244, 1260, 1276, 1305, 1315, 1322, 1337, 1358, 1379, 1394, 1407, 1414, 1428, 1455, 1473, 1484, 1498, 1501, 1521, 1593, 2900, 2932, 2978, 3023, 3028, 3052, 3088, 3104, 3109, 3123, 3229, 3533
Zero-point energy: 5.659 eV
Entropy at 298.15 K (vibrations below 60 cm^-1 counted as 60): 414.3 J/(mol K)
Rotational constants (GHz): 1.498, 0.544, 0.433

25
C9H12N2OS
C -1.1684 0.1461 -3.6291
N -0.9284 1.2526 -2.9907
C -0.4366 0.9788 -1.7343
C -0.2957 -0.3439 -1.4324
S -0.8078 -1.3000 -2.7660
C 0.2037 -0.8794 -0.1312
N -0.9120 -1.3151 0.7107
C -0.4320 -1.8030 1.9865
O 0.1552 -0.7526 2.7075
C 1.2927 -0.2644 2.0165
C 0.9473 0.2365 0.6195
C 0.1192 1.5192 0.6293
C -0.0665 2.0718 -0.7832
H -1.5636 0.1056 -4.6318
H 0.9120 -1.7041 -0.3106
H -1.4696 -2.0171 0.2414
H 0.3157 -2.6080 1.8702
H -1.2718 -2.1686 2.5710
H 2.0404 -1.0656 1.9436
H 1.7036 0.5371 2.6276
H 1.8893 0.4229 0.0927
H 0.6081 2.2649 1.2578
H -0.8516 1.3004 1.0734
H -0.8386 2.8406 -0.8047
H 0.8553 2.5450 -1.1334

c1nc2c(s1)CC[C@@H]2OC[C@@H]1CCCSC1, C12H17NOS2

Frequencies (harmonic, cm-1): 21, 31, 43, 84, 119, 140, 189, 216, 225, 253, 291, 306, 354, 369, 399, 414, 431, 481, 515, 530, 580, 604, 688, 694, 726, 760, 769, 807, 817, 834, 841, 856, 871, 908, 921, 941, 956, 990, 1007, 1029, 1062, 1076, 1089, 1102, 1109, 1124, 1149, 1183, 1207, 1215, 1230, 1244, 1254, 1262, 1286, 1293, 1312, 1320, 1328, 1331, 1346, 1361, 1382, 1388, 1395, 1410, 1418, 1437, 1468, 1470, 1478, 1484, 1494, 1500, 1506, 1562, 3001, 3017, 3020, 3027, 3033, 3034, 3050, 3057, 3064, 3071, 3073, 3077, 3104, 3106, 3109, 3135, 3228
Zero-point energy: 7.531 eV
Entropy at 298.15 K (vibrations below 60 cm^-1 counted as 60): 508.8 J/(mol K)
Rotational constants (GHz): 0.663, 0.292, 0.264

33
C12H17NOS2
C 1.7848 2.1874 -1.4167
N 1.9512 0.9009 -1.2911
C 0.9710 0.2617 -2.0038
C 0.0768 1.0410 -2.6684
S 0.4400 2.6852 -2.3936
C -0.9718 0.2451 -3.3800
C -0.3393 -1.1704 -3.3295
C 0.6132 -1.1934 -2.1253
O -0.1265 -1.6760 -1.0095
C 0.5320 -1.5130 0.2415
C -0.0655 -0.3659 1.0442
C 0.7545 -0.1310 2.3087
C 0.2441 1.0386 3.1450
C -1.1965 0.8490 3.5960
S -2.3424 0.7120 2.2062
C -1.5252 -0.6591 1.3648
H 2.4299 2.9242 -0.9640
H -1.1527 0.5747 -4.4013
H -1.9197 0.2829 -2.8420
H -1.0786 -1.9630 -3.2442
H 0.2408 -1.3307 -4.2379
H 1.4844 -1.8343 -2.2856
H 1.6012 -1.3429 0.0912
H 0.4098 -2.4502 0.7914
H -0.0289 0.5392 0.4324
H 1.7944 0.0497 2.0281
H 0.7425 -1.0425 2.9177
H 0.3152 1.9600 2.5630
H 0.8784 1.1586 4.0265
H -1.2887 -0.0445 4.2178
H -1.5402 1.7001 4.1822
H -1.6014 -1.5554 1.9873
H -2.0865 -0.8381 0.4488